Enthalpies of isomers (calculated, gas phase, 298.15 K)

**C4H5FO2S (±0.008 eV)**

isomer	relative enthalpy (eV)
O=C(S)/C=C\[C@H](O)F	0.053
O=C(S)/C=C/[C@H](O)F	0.000

**C2H9BOSi (±0.011 eV)**

isomer	relative enthalpy (eV)
COCB[SiH3]	2.657
COBC[SiH3]	0.000

**C10H15N2OP (±0.03 eV)**

isomer	relative enthalpy (eV)
CP(C)[C@H](Cc1ccc(N)cc1)N=O	2.380
CP(C)CN(C=O)Cc1ccncc1	0.475
CP(C)CC(=O)NCc1ccncc1	0.000

**C8H11NOS (±0.02 eV)**

isomer	relative enthalpy (eV)
CS[C@H]1CCNc2occc21	1.090
c1nsc2c1CCOCCC2	0.929
CO[C@H]1CCc2ccsc2N1	0.923
c1nc2c(o1)CCCCCS2	0.783
COc1ccc(SC)cc1N	0.732
OCCc1ccc(CS)cn1	0.479
Nc1ccc(SCCO)cc1	0.404
CCc1sccc1NC(C)=O	0.000

**C16H14OS (±0.012 eV)**

isomer	relative enthalpy (eV)
C=C/C=C(/C(=O)c1ccc(C)cc1)c1cccs1	0.038
C=C/C=C(\C(=O)c1ccc(C)cc1)c1cccs1	0.000

**C17H30N2O (±0.013 eV)**

isomer	relative enthalpy (eV)
C1CNC[C@H](CO[C@H]2CCC[C@H]3[C@@H]2C[C@@H]2CNC[C@H]23)C1	0.567
C1CNC[C@H](CO[C@H]2CCC[C@@H]3[C@H]4CNC[C@@H]4C[C@H]32)C1	0.483
C1CNC[C@H](CO[C@@H]2CCC[C@H]3[C@H]4CNC[C@H]4C[C@H]32)C1	0.209
C1CNC[C@H](CO[C@@H]2CCC[C@H]3[C@H]4CNC[C@H]4C[C@@H]32)C1	0.000

**C7H10F3NO2S (±0.01 eV)**

isomer	relative enthalpy (eV)
FC(F)(F)O[C@H]1C[C@H]2COCN[C@@H]2S1	0.168
FC(F)(F)O[C@H]1C[C@@H]2COCN[C@H]2S1	0.117
FC(F)(F)O[C@H]1C[C@@H]2COCN[C@@H]2S1	0.041
FC(F)(F)O[C@H]1C[C@H]2COCN[C@H]2S1	0.000

**C14H22O2 (±0.011 eV)**

isomer	relative enthalpy (eV)
Cc1ccc(C[C@H](O)[C@H](O)C(C)(C)C)cc1	0.047
Cc1ccc(C[C@H](O)[C@@H](O)C(C)(C)C)cc1	0.000